Relaxed molecules, calculated positions (bohr). Atoms in the order of the SMILES, hydrogens last

atom x y z
C1 3.586 1.709 -2.254
C2 1.070 2.815 -1.601
O3 -0.249 3.950 -3.090
C4 0.062 2.483 1.097
O5 -2.345 3.532 1.300
C6 0.058 -0.321 1.760
O7 1.916 -1.301 2.656
C8 -2.336 -1.773 1.190
C9 -1.821 -4.554 0.828
Cl10 -0.133 -5.059 -2.060
H11 4.254 2.522 -4.015
H12 4.941 2.005 -0.737
H13 3.365 -0.330 -2.478
H14 1.405 3.395 2.379
H15 -2.676 4.307 -0.326
H16 -3.619 -1.491 2.787
H17 -3.277 -0.961 -0.451
H18 -3.558 -5.632 0.685
H19 -0.642 -5.298 2.332

SMILES: CC(=O)[C@@H](O)C(=O)CCCl

atom x y z
O1 1.714 0.297 4.875
C2 1.019 1.517 3.065
C3 0.230 0.331 0.702
C4 -0.608 1.332 -1.568
C5 -1.035 -0.825 -3.036
F6 -1.855 -0.879 -5.388
N7 -0.535 -2.965 -1.856
N8 0.237 -2.206 0.431
H9 0.942 3.593 3.106
H10 -0.858 3.280 -2.075
H11 0.750 -3.473 1.747

SMILES: O=Cc1cc(F)n[nH]1